**Bond strengths, calculated (gas phase, 298.15 K, ±2 kJ/mol)**

**C#CCC(=O)c1cccc(OC(C)=O)c1**

bond: radicals formed | bond dissociation enthalpy (kJ/mol)
- C-H: [C]#CCC(=O)c1cccc(OC(C)=O)c1 + [H] | 559.4
- C-C: [C]#C + [CH2]C(=O)c1cccc(OC(C)=O)c1 | 493.0
- C-H: C#CCC(=O)c1cc[c]c(OC(C)=O)c1 + [H] | 477.0
- C-H: C#CCC(=O)c1[c]ccc(OC(C)=O)c1 + [H] | 473.2
- C-H: C#CCC(=O)c1c[c]cc(OC(C)=O)c1 + [H] | 473.1
- C-H: C#CCC(=O)c1[c]c(OC(C)=O)ccc1 + [H] | 471.0
- C-O: C#CCC(=O)c1c[c]ccc1 + CC([O])=O | 419.1
- C-C: C#CC[C]=O + CC(=O)Oc1c[c]ccc1 | 414.6
- C-H: C#CCC(=O)c1cccc(OC([CH2])=O)c1 + [H] | 412.1
- C-C: C#CCC(=O)c1cccc(O[C]=O)c1 + [CH3] | 392.7
- C-H: C#C[CH]C(=O)c1cccc(OC(C)=O)c1 + [H] | 357.9
- C-O: C#CCC(=O)c1cccc([O])c1 + C[C]=O | 323.0
- C-C: C#C[CH2] + CC(=O)Oc1cccc([C]=O)c1 | 301.0

**C#CCC(=O)c1cccc(OC)c1**

- C-H: [C]#CCC(=O)c1cccc(OC)c1 + [H] | 559.2
- C-C: [C]#C + [CH2]C(=O)c1cccc(OC)c1 | 492.6
- C-H: C#CCC(=O)c1cc[c]c(OC)c1 + [H] | 475.0
- C-H: C#CCC(=O)c1[c]ccc(OC)c1 + [H] | 473.5
- C-H: C#CCC(=O)c1c[c]cc(OC)c1 + [H] | 472.5
- C-H: C#CCC(=O)c1[c]c(OC)ccc1 + [H] | 469.9
- C-O: C#CCC(=O)c1c[c]ccc1 + C[O] | 429.2
- C-C: C#CC[C]=O + COc1c[c]ccc1 | 415.1
- C-H: C#CCC(=O)c1cccc(O[CH2])c1 + [H] | 411.0
- C-H: C#C[CH]C(=O)c1cccc(OC)c1 + [H] | 357.5
- C-C: C#C[CH2] + COc1cccc([C]=O)c1 | 299.3
- C-O: C#CCC(=O)c1cccc([O])c1 + [CH3] | 279.0

**C#CCC(=O)c1cccc(S(C)(=O)=O)c1**

- C-H: [C]#CCC(=O)c1cccc(S(C)(=O)=O)c1 + [H] | 559.6
- C-C: [C]#C + [CH2]C(=O)c1cccc(S(C)(=O)=O)c1 | 492.6
- C-H: C#CCC(=O)c1cc[c]c(S(C)(=O)=O)c1 + [H] | 480.2
- C-H: C#CCC(=O)c1c[c]cc(S(C)(=O)=O)c1 + [H] | 474.4
- C-H: C#CCC(=O)c1[c]ccc(S(C)(=O)=O)c1 + [H] | 474.1
- C-H: C#CCC(=O)c1[c]c(S(C)(=O)=O)ccc1 + [H] | 474.0
- C-H: C#CCC(=O)c1cccc(S([CH2])(=O)=O)c1 + [H] | 437.0
- C-C: C#CC[C]=O + CS(=O)(=O)c1c[c]ccc1 | 414.1
- C-H: C#C[CH]C(=O)c1cccc(S(C)(=O)=O)c1 + [H] | 355.1
- C-S: C#CCC(=O)c1c[c]ccc1 + C[S](=O)=O | 346.5
- C-C: C#C[CH2] + CS(=O)(=O)c1cccc([C]=O)c1 | 304.4
- C-S: C#CCC(=O)c1cccc([S](=O)=O)c1 + [CH3] | 302.4

**C#CCC(=O)c1cccc([N+](=O)[O-])c1**

- C-H: [C]#CCC(=O)c1cccc([N+](=O)[O-])c1 + [H] | 560.6
- C-C: [C]#C + [CH2]C(=O)c1cccc([N+](=O)[O-])c1 | 491.5
- C-H: C#CCC(=O)c1cc[c]c([N+](=O)[O-])c1 + [H] | 484.3
- C-H: C#CCC(=O)c1[c]c([N+](=O)[O-])ccc1 + [H] | 480.8
- C-H: C#CCC(=O)c1c[c]cc([N+](=O)[O-])c1 + [H] | 475.5
- C-H: C#CCC(=O)c1[c]ccc([N+](=O)[O-])c1 + [H] | 474.2
- C-C: C#CC[C]=O + O=[N+]([O-])c1c[c]ccc1 | 412.7
- C-H: C#C[CH]C(=O)c1cccc([N+](=O)[O-])c1 + [H] | 358.8
- C-N: C#CCC(=O)c1c[c]ccc1 + O=[N+][O-] | 304.6
- C-C: C#C[CH2] + O=[C]c1cccc([N+](=O)[O-])c1 | 303.5